Conformers, calculated (isolated molecules, atoms numbered as in the SMILES, hydrogens last, ±0.4 kJ/mol)

C#CC[C@H](N)COC(F)(F)F:

conformer,shape,ΔE (kJ/mol)
1,C2-C3-C4-N5 -63°; C3-C4-N5-H16 178°; C3-C4-C6-O7 -177°; C4-C6-O7-C8 -178°; C6-O7-C8-F9 -180°,0.0
2,C2-C3-C4-N5 62°; C3-C4-N5-H16 -180°; C3-C4-C6-O7 -61°; C4-C6-O7-C8 179°; C6-O7-C8-F9 -59°,0.9
3,C2-C3-C4-N5 -65°; C3-C4-N5-H16 168°; C3-C4-C6-O7 -67°; C4-C6-O7-C8 180°; C6-O7-C8-F9 179°,1.7
4,C2-C3-C4-N5 -175°; C3-C4-N5-H16 171°; C3-C4-C6-O7 63°; C4-C6-O7-C8 179°; C6-O7-C8-F9 -60°,1.9
5,C2-C3-C4-N5 -176°; C3-C4-N5-H16 -64°; C3-C4-C6-O7 -179°; C4-C6-O7-C8 -179°; C6-O7-C8-F9 60°,2.7

[N-]=[N+]=CCC(=O)NCF:

conformer,shape,ΔE (kJ/mol)
1,N2-C3-C4-C5 -109°; C3-C4-C5-O6 -168°; C4-C5-N7-C8 173°; C5-N7-C8-F9 -90°,0.0
2,N2-C3-C4-C5 -122°; C3-C4-C5-O6 -102°; C4-C5-N7-C8 12°; C5-N7-C8-F9 74°,9.4
3,N2-C3-C4-C5 110°; C3-C4-C5-O6 3°; C4-C5-N7-C8 14°; C5-N7-C8-F9 73°,11.1
4,N2-C3-C4-C5 41°; C3-C4-C5-O6 -107°; C4-C5-N7-C8 12°; C5-N7-C8-F9 76°,11.7
5,N2-C3-C4-C5 -95°; C3-C4-C5-O6 94°; C4-C5-N7-C8 10°; C5-N7-C8-F9 77°,12.7

CN(/C=C/CN)CCCl:

conformer,shape,ΔE (kJ/mol)
1,C1-N2-C3-C4 -7°; C3-C4-C5-N6 -124°; C4-C5-N6-H17 64°; C1-N2-C7-C8 -70°; N2-C7-C8-Cl9 -179°,0.0
2,C1-N2-C3-C4 -7°; C3-C4-C5-N6 116°; C4-C5-N6-H17 179°; C1-N2-C7-C8 -70°; N2-C7-C8-Cl9 -179°,0.2
3,C1-N2-C3-C4 8°; C3-C4-C5-N6 120°; C4-C5-N6-H17 -179°; C1-N2-C7-C8 61°; N2-C7-C8-Cl9 65°,2.6
4,C1-N2-C3-C4 -5°; C3-C4-C5-N6 -124°; C4-C5-N6-H17 63°; C1-N2-C7-C8 -82°; N2-C7-C8-Cl9 71°,3.2
5,C1-N2-C3-C4 -4°; C3-C4-C5-N6 -118°; C4-C5-N6-H17 -66°; C1-N2-C7-C8 -83°; N2-C7-C8-Cl9 70°,3.2

CP(C)[C@H](CO)CCC#N:

conformer,shape,ΔE (kJ/mol)
1,C1-P2-C4-C5 -80°; P2-C4-C5-O6 -71°; C4-C5-O6-H20 58°; P2-C4-C7-C8 170°; C4-C7-C8-C9 56°,0.0
2,C1-P2-C4-C5 179°; P2-C4-C5-O6 -71°; C4-C5-O6-H20 58°; P2-C4-C7-C8 170°; C4-C7-C8-C9 173°,5.0
3,C1-P2-C4-C5 -65°; P2-C4-C5-O6 -177°; C4-C5-O6-H20 -179°; P2-C4-C7-C8 -146°; C4-C7-C8-C9 64°,5.7
4,C1-P2-C4-C5 -62°; P2-C4-C5-O6 167°; C4-C5-O6-H20 -57°; P2-C4-C7-C8 -172°; C4-C7-C8-C9 51°,8.3
5,C1-P2-C4-C5 -167°; P2-C4-C5-O6 -174°; C4-C5-O6-H20 -175°; P2-C4-C7-C8 68°; C4-C7-C8-C9 -175°,8.7

CC[C@H]1CCOCO1:

conformer,shape,ΔE (kJ/mol)
1,C1-C2-C3-C4 177°; C2 on C3 equatorial,0.0
2,C1-C2-C3-C4 -62°; C2 on C3 equatorial,3.7
3,C1-C2-C3-C4 -180°; C2 on C3 axial,12.8
4,C1-C2-C3-C4 175°,21.8
5,C1-C2-C3-C4 -67°,26.1

OB(O)[C@H]1CCO[C@H]1F:

conformer,shape,ΔE (kJ/mol)
1,H10-O1-B2-O3 0°; O1-B2-O3-H11 179°; O1-B2-C4-C5 90°,0.0
2,H10-O1-B2-O3 177°; O1-B2-O3-H11 -2°; O1-B2-C4-C5 -11°,11.0
3,H10-O1-B2-O3 180°; O1-B2-O3-H11 -179°; O1-B2-C4-C5 -88°,13.1
4,H10-O1-B2-O3 2°; O1-B2-O3-H11 -3°; O1-B2-C4-C5 2°,20.2